## Reaction enthalpies from bond strengths (calculated, isolated molecules, 298.15 K, bond dissociation enthalpies in kJ/mol, ±3 kJ/mol)

COC(=O)c1ncccc1C=O + ammonia (N) → methylamine (CN) + O=Cc1cccnc1C(=O)O: ΔH -9.0 kJ/mol
  broken: C-O in COC(=O)c1ncccc1C=O 367.8, N-H in ammonia (N) 448.6
  formed: C-N in methylamine (CN) 352.4, O-H in O=Cc1cccnc1C(=O)O 473.0

COC(=O)c1ncccc1NC(C)=O + hydrogen peroxide (OO) → COC(=O)O + CC(=O)Nc1cccnc1O: ΔH -312.3 kJ/mol
  broken: C-C in COC(=O)c1ncccc1NC(C)=O 427.5, O-O in hydrogen peroxide (OO) 209.5
  formed: C-O in COC(=O)O 468.3, C-O in CC(=O)Nc1cccnc1O 481.0

2-dimethoxyphosphoryloxypyridine (COP(=O)(OC)Oc1ccccn1) + hydrogen bromide (Br) → 2-bromopyridine (Brc1ccccn1) + COP(=O)(O)OC: ΔH 4.2 kJ/mol
  broken: C-O in 2-dimethoxyphosphoryloxypyridine (COP(=O)(OC)Oc1ccccn1) 439.6, Br-H in hydrogen bromide (Br) 364.7
  formed: C-Br in 2-bromopyridine (Brc1ccccn1) 324.3, O-H in COP(=O)(O)OC 475.8

COP(=O)(OC)Oc1ncccc1C(N)=O + hydrogen fluoride (F) → NC(=O)c1cccnc1F + COP(=O)(O)OC: ΔH 9.6 kJ/mol
  broken: C-O in COP(=O)(OC)Oc1ncccc1C(N)=O 435.2, F-H in hydrogen fluoride (F) 570.3
  formed: C-F in NC(=O)c1cccnc1F 520.1, O-H in COP(=O)(O)OC 475.8

COP(=O)(OC)c1ncccc1C(C)C + hydrogen chloride (Cl) → COP(=O)(OC)c1nccc(Cl)c1C(C)C + hydrogen ([H][H]): ΔH 73.5 kJ/mol
  broken: C-H in COP(=O)(OC)c1ncccc1C(C)C 464.8, Cl-H in hydrogen chloride (Cl) 431.1
  formed: C-Cl in COP(=O)(OC)c1nccc(Cl)c1C(C)C 387.0, H-H in hydrogen ([H][H]) 435.4